**Conformers, calculated (gas phase, atoms numbered as in the SMILES, hydrogens last, machine-learned potential, ±0.4 kJ/mol)**

**C[Si](C)(C)C1SCCCS1**

conformer  shape                                    energy above the lowest (kJ/mol)
1          C1-Si2-C5-S6 177°; Si2 on C5 equatorial  0.00
2          C1-Si2-C5-S6 63°                         16.61

**C[Si](C)(C)[C@@H]1SN[C@@H](Cc2ccncn2)[C@H]1S(C)(=O)=O**

conformer  shape                                                                                                            energy above the lowest (kJ/mol)
1          C1-Si2-C5-S6 -55°; N7-C8-C9-C10 -175°; C8-C9-C10-C11 -159°; C8-C16-S17-C18 175°                                  0.00
2          C1-Si2-C5-S6 -53°; N7-C8-C9-C10 -168°; C8-C9-C10-C11 177°; C8-C16-S17-C18 -84°; hydrogen bond N7-H···O19 2.29 Å  4.88
3          C1-Si2-C5-S6 -172°; N7-C8-C9-C10 -68°; C8-C9-C10-C11 115°; C8-C16-S17-C18 173°                                   6.91